Calculated proton affinities (gas phase, 298.15 K, ±2 kJ/mol):

CS(=O)(=O)C1CC(=O)N(C2CC2)C1:

ion formed: atom, proton affinity (kJ/mol)
CS(=O)(=O)C1CC(=[OH+])N(C2CC2)C1: O, 909.8
CS(=O)(=[OH+])C1CC(=O)N(C2CC2)C1: O, 802.6

CS(=O)(=O)C1CC(=O)N(Cc2ccccc2)C1:

CS(=O)(=O)C1CC(=[OH+])N(Cc2ccccc2)C1: O, 908.7
CS(=O)(=[OH+])C1CC(=O)N(Cc2ccccc2)C1: O, 835.4

CS(=O)(=O)C1CC(=O)N(Cl)C1:

CS(=O)(=O)C1CC(=[OH+])N(Cl)C1: O, 857.9
CS(=O)(=[OH+])C1CC(=O)N(Cl)C1: O, 791.4

CS(=O)(=O)C1CC(=O)N(N)C1:

CS(=O)(=O)C1CC(=[OH+])N(N)C1: O, 897.9
CS(=O)(=O)C1CC(=O)N([NH3+])C1: N, 880.9
CS(=O)(=[OH+])C1CC(=O)N(N)C1: O, 793.8